# Computed electron affinities of radicals (isolated molecules, 298.15 K, ±1.8 kJ/mol)

radical: anion, electron affinity (kJ/mol)
- C=C=CCCC[O]: C=C=CCCC[O-], 193